# Geometry, computed (gas phase, Å, at the energy minimum)

27
C9H7F2N7OS
C 1.431 -1.908 -0.360
F 2.225 -2.034 1.824
N -2.084 0.487 -1.472
N -2.751 -0.237 -2.265
C 0.401 1.370 0.756
H -2.372 5.161 0.566
N -0.944 5.733 1.964
N -0.839 3.700 0.986
H 1.151 -4.106 -1.573
H 0.294 -1.666 1.502
C 0.239 -3.567 -1.804
C -0.157 0.637 -0.050
H 2.297 -2.496 -0.659
F 0.799 -3.564 1.177
H 1.685 -0.854 -0.428
H 0.119 -3.516 -2.887
H -0.603 -4.110 -1.374
N 0.332 -2.223 -1.251
C -1.483 4.901 1.115
C -0.926 -0.075 -0.974
N 1.253 1.860 1.648
S -1.988 -1.769 -2.508
C -0.687 -1.372 -1.468
O 0.157 5.032 2.447
N 1.191 3.009 2.186
C 0.144 3.851 1.822
C 1.116 -2.243 1.082

Structure: CN(CC(F)F)c1snnc1C#C/N=N\c1ncno1

39
C12H16F2N5O2PS
H 0.061 -2.617 -1.532
C 0.237 -2.132 -0.572
F 0.570 2.683 -3.560
H 0.550 -2.890 0.146
N -3.045 1.734 2.739
C 3.096 1.472 -3.103
H -1.792 -3.390 1.125
C -0.671 0.896 1.725
C -0.964 -0.700 1.644
H -1.188 1.830 -0.058
N -0.050 -1.577 2.343
C 2.328 1.336 -1.822
O 0.175 -1.040 3.663
H -4.179 -1.292 3.165
H 0.105 1.073 2.467
C 0.787 1.364 -0.115
H 4.129 -0.296 -3.202
H 2.453 1.212 -3.946
H -2.431 -3.408 -0.535
H 1.035 -1.402 -0.703
P -1.334 -1.307 -0.085
F -0.584 3.345 -1.821
N 4.318 0.679 -3.012
C -2.063 1.003 2.302
H -0.779 1.554 -2.640
C 0.015 2.263 -2.395
N 1.769 0.772 0.534
C 1.050 1.697 -1.485
S 3.082 0.630 -0.461
C -2.276 -0.382 2.351
N -0.396 1.635 0.531
C -2.300 -2.802 0.362
H 4.998 0.991 -3.689
H 0.859 -1.459 1.904
H -0.153 -1.740 4.231
O -3.990 0.753 3.132
H 3.375 2.518 -3.231
C -3.511 -0.495 2.889
H -3.287 -2.510 0.717

Structure: CP(C)[C@]1(NO)c2conc2[C@@H]1Nc1nsc(CN)c1C(F)F

20
C7H8N2O2S
C 1.229 1.608 -0.320
C -2.270 -2.902 2.176
C -0.044 -0.112 -1.042
H 2.957 3.834 -2.674
C 2.324 2.989 -2.410
H 1.331 3.122 -2.828
H -3.249 -2.766 1.726
H 0.044 0.136 2.310
H -1.832 -3.826 1.809
O -1.714 -2.303 -0.312
O -1.420 -1.792 1.857
C -1.224 -1.608 0.543
N 0.741 0.917 -1.354
C -0.342 -0.454 0.271
H -2.339 -2.911 3.257
H 2.758 2.068 -2.784
S 2.262 2.979 -0.614
C 0.229 0.341 1.265
N 1.014 1.371 0.984
H -0.454 -0.690 -1.859

Structure: COC(=O)c1cnc(SC)nc1

27
C8H15NO3
H 1.030 -1.095 2.798
H 0.411 -2.519 1.958
O 1.721 1.033 0.180
H -1.504 -2.301 0.312
H -2.614 -0.372 2.360
C 0.625 -1.455 1.852
H 2.649 1.253 -3.713
H 1.394 -1.334 1.092
C -1.679 -0.878 2.604
O 0.728 2.988 -2.383
C 0.970 0.617 -2.780
O -0.185 1.597 -0.869
H 0.119 1.160 2.265
H -1.306 -0.471 3.544
H 0.044 0.098 -3.038
H -1.896 -1.936 2.756
C 0.565 1.865 -2.033
C -0.374 0.810 1.358
N 1.762 0.839 -3.965
H 1.507 -0.028 -2.085
H -2.109 -0.700 -0.127
H 1.302 1.507 -4.569
C -0.652 -0.703 1.487
C 0.525 1.144 0.204
C -1.224 -1.255 0.183
H -1.316 1.343 1.236
H -0.493 -1.207 -0.626

Structure: CC(C)(C)CC(=O)OC(=O)CN